Reaction thermochemistry, computed (isolated molecules, 298.15 K, machine-learned potential, ±0.8 kcal/mol)

reaction                                                                                                   ΔH (kcal/mol)  ΔG (kcal/mol)
O=C(COc1ccccc1)NO + methane (C) -> CC(=O)NO + anisole (COc1ccccc1)                                         3.3            0.9
O=C(COc1ccccc1)NO + water (O) -> hydroxylamine (NO) + O=C(O)COc1ccccc1                                     5.7            4.4
O=C(COc1ccccc1)NO + chlorine (ClCl) -> O=C(COc1ccc(Cl)cc1)NO + hydrogen chloride (Cl)                      -28.5          -28.0
O=C(COc1ccccc1)NO + nitric acid (O[N+](=O)[O-]) -> O=C(COc1ccccc1[N+](=O)[O-])NO + water (O)               -26.6          -24.5
C=CC(NC(C)=O)SC#N + water (O) -> CC(=O)NC(CCO)SC#N                                                         -11.0          0.5
C=CC(NC(C)=O)SC#N + hydrogen ([H][H]) -> CCC(NC(C)=O)SC#N                                                  -30.8          -21.9
C=CC(NC(C)=O)SC#N + chlorine (ClCl) -> C=CC(Cl)(NC(C)=O)SC#N + hydrogen chloride (Cl)                      -22.2          -21.2
C=CC(NC(C)=O)SC#N + hydrogen bromide (Br) -> CC(=O)NC(CCBr)SC#N                                            -16.9          -6.2
CC(C)c1cccc(C=CCS)c1 + chlorine (ClCl) -> CC(C)c1cc(C=CCS)ccc1Cl + hydrogen chloride (Cl)                  -29.4          -28.4
CC(C)c1cccc(C=CCS)c1 + hydrogen ([H][H]) -> CC(C)c1cccc(CCCS)c1                                            -26.8          -17.5
CC(C)c1cccc(C=CCS)c1 + nitric acid (O[N+](=O)[O-]) -> CC(C)c1cccc(C=CCS)c1[N+](=O)[O-] + water (O)         -26.3          -24.9
CC(C)c1cccc(C=CCS)c1 + chlorine (ClCl) -> CC(C)(Cl)c1cccc(C=CCS)c1 + hydrogen chloride (Cl)                -31.1          -29.8
COC(=O)c1cccc(C=CCC(C)=O)c1 + water (O) -> COC(=O)c1cccc(CC(O)CC(C)=O)c1                                   -11.9          1.1
COC(=O)c1cccc(C=CCC(C)=O)c1 + chlorine (ClCl) -> COC(=O)c1ccc(Cl)c(C=CCC(C)=O)c1 + hydrogen chloride (Cl)  -29.0          -28.3
COC(=O)c1cccc(C=CCC(C)=O)c1 + methane (C) -> ethane (CC) + COC(=O)c1cccc(C=CCC=O)c1                        10.1           9.5
COC(=O)c1cccc(C=CCC(C)=O)c1 + chlorine (ClCl) -> CC(=O)CC=Cc1cccc(C(=O)OCCl)c1 + hydrogen chloride (Cl)    -26.8          -26.1